**Bonds broken and formed (calculated, gas phase, 298.15 K, bond dissociation enthalpies in kJ/mol, ±2 kJ/mol)**

CC#CCCC(=O)O + hydrogen peroxide, OO -> CC#CC(O)CC(=O)O + water, O: ΔH -265.0 kJ/mol
  broken: C-H in CC#CCCC(=O)O 373.3, O-O in hydrogen peroxide, OO 209.5
  formed: C-O in CC#CC(O)CC(=O)O 351.4, H-O in water, O 496.4

O=CCSC[N+](=O)[O-] + hydrogen bromide, Br -> O=CBr + CSC[N+](=O)[O-]: ΔH 3.5 kJ/mol
  broken: C-C in O=CCSC[N+](=O)[O-] 323.0, Br-H in hydrogen bromide, Br 364.7
  formed: C-Br in O=CBr 283.1, C-H in CSC[N+](=O)[O-] 401.1